Geometry (computed, gas phase, Å, at the energy minimum):

19
C6H9BO3
H 1.370 0.613 1.430
O -2.637 -3.296 0.024
C -1.188 -0.130 1.201
O 0.602 0.294 -1.399
C 1.249 0.979 -0.637
H 2.881 1.174 -2.001
H 3.331 1.315 -0.279
O -1.446 -1.737 -1.264
H -1.893 -1.785 2.235
H -1.351 1.899 0.851
C -0.683 1.056 0.982
H 2.502 2.643 -1.071
H 1.081 2.293 1.044
C 2.579 1.556 -1.031
C -1.666 -1.347 1.269
H -0.879 -0.954 -1.240
H -2.722 -3.708 -0.838
B -1.915 -2.141 -0.059
C 0.787 1.276 0.784

Structure: CC(=O)CC=C=CB(O)O

28
C9H16N2O
C -0.110 0.896 1.070
O -3.141 -0.864 0.531
H -3.652 -0.026 2.837
C 1.124 1.379 -1.709
H -0.360 -1.168 1.569
N -0.697 -0.912 -0.505
H -2.562 1.326 2.481
H 2.574 -1.280 -1.323
H -0.246 1.215 2.104
C 0.542 -1.617 -0.797
C 1.326 0.104 -2.558
H 0.067 1.552 -1.530
H 1.818 0.372 1.491
C 1.808 0.667 -0.527
H -1.511 -1.471 -0.722
C 1.650 -0.700 -1.275
H 0.343 -2.349 -1.582
H -0.595 1.640 0.438
H 0.454 -0.234 -3.113
N 1.315 0.924 0.810
H 2.177 0.172 -3.233
C -2.634 0.242 2.570
H 0.891 -2.178 0.084
H 2.869 0.922 -0.515
H -1.942 -0.068 3.352
H 1.591 2.300 -2.053
C -2.286 -0.394 1.249
C -0.815 -0.452 0.857

Structure: CC(=O)[C@@H]1CN[C@@H]2CC[C@@H]2CN1

13
C5H6N2
H 2.278 -1.424 0.079
H -1.419 2.466 -0.002
C 0.251 1.148 0.203
H -2.356 -1.485 -0.579
H 0.950 1.942 0.426
H -0.031 -2.195 -0.179
N 1.981 -0.532 0.435
N -2.018 0.525 -0.313
C 0.674 -0.182 0.155
H 2.665 0.191 0.295
C -1.083 1.437 -0.035
C -1.600 -0.743 -0.354
C -0.293 -1.147 -0.131

Structure: Nc1ccncc1

35
C15H16N2O2
H -2.918 -0.214 2.545
C -2.788 0.698 1.959
H 3.468 -0.224 1.069
C -3.677 -0.686 0.085
H -4.772 0.778 1.110
C 3.757 0.164 0.108
H 6.519 0.900 -1.735
C 3.151 1.048 -2.057
C 2.776 0.542 -0.810
O 1.341 -0.405 1.568
C 5.475 0.801 -1.479
H -0.715 0.682 2.503
H -1.066 0.398 -0.481
C -0.754 -0.009 0.484
H 4.764 1.569 -3.358
H -1.119 -1.854 1.555
C 4.491 1.176 -2.389
C -3.747 0.638 0.769
C -2.640 -1.554 0.063
O -3.038 -2.670 -0.629
H -1.129 1.918 1.330
C 5.097 0.299 -0.241
N 1.396 0.443 -0.553
N -4.755 -1.253 -0.597
H 5.852 0.005 0.474
H -0.616 -2.088 -0.107
C -1.309 0.877 1.609
H -4.833 -3.159 -1.539
C 0.765 -0.009 0.572
C -1.237 -1.467 0.542
H -3.072 1.525 2.611
H -3.540 1.451 0.067
H 0.798 0.739 -1.304
C -4.314 -2.401 -0.981
H 2.388 1.341 -2.767

Structure: O=C(Nc1ccccc1)[C@@H]1CCCc2ncoc2C1

21
C7H12OS
H 0.086 1.531 0.174
O -2.613 0.369 -0.926
H 2.063 1.261 1.642
H -1.728 -0.072 1.682
C 0.211 -0.314 -0.753
C 1.807 1.535 -1.108
H 2.601 0.858 -1.424
H 2.267 2.410 -0.651
C -0.745 -1.438 -0.521
H 0.077 -1.307 -2.818
H 1.259 1.857 -1.992
H -2.217 -1.789 1.875
C 0.883 0.840 -0.117
C 1.626 0.398 1.142
C -0.044 -1.066 -1.779
H -0.494 -2.334 0.046
H 0.957 -0.102 1.841
S -2.500 -1.002 -0.366
H 2.431 -0.292 0.888
H -3.458 -0.516 1.741
C -2.467 -0.829 1.424

Structure: CC(C)C1=C[C@@H]1[S@@](C)=O

21
C7H12OS
S -0.472 0.842 -1.885
C -0.767 -0.062 -3.409
O 0.960 1.237 -1.897
C 0.648 -0.043 1.679
H -0.718 0.649 -4.230
C 0.633 -1.459 -0.623
H -1.594 -0.988 -0.730
H -0.510 -1.508 2.798
H 1.602 -0.437 2.033
H 0.010 -0.816 -3.511
H -1.755 -0.519 -3.368
H 1.256 -2.203 -1.081
H -0.260 0.028 3.637
C -0.576 -0.603 -0.791
C 0.374 -0.652 0.359
H 1.503 1.753 0.804
H -0.206 1.884 1.202
C -0.452 -0.428 2.667
C 0.749 1.474 1.536
H -1.420 -0.073 2.312
H 0.993 1.923 2.498

Structure: CC(C)C1=C[C@@H]1[S@](C)=O